Relaxed molecules, calculated positions (bohr). Atoms in the order of the SMILES, hydrogens last

## CP(C)C(C)(O)O

atom,x (bohr),y (bohr),z (bohr)
C1,2.739,1.791,-1.891
P2,-0.670,1.939,-1.279
C3,-1.793,-0.563,-3.394
C4,-0.804,0.295,1.857
C5,0.760,-2.074,2.184
O6,-3.404,-0.218,2.181
O7,0.060,1.998,3.723
H8,3.444,-0.138,-2.023
H9,3.737,2.783,-0.387
H10,3.134,2.762,-3.664
H11,-3.754,-0.989,-2.946
H12,-1.700,0.124,-5.332
H13,-0.670,-2.283,-3.250
H14,0.212,-3.496,0.807
H15,0.436,-2.824,4.077
H16,2.765,-1.665,1.999
H17,-3.602,-0.981,3.821
H18,-0.888,3.538,3.517

## C=CCC[C@@H](Br)COC

atom,x (bohr),y (bohr),z (bohr)
C1,2.030,-3.177,-6.691
C2,0.516,-3.043,-4.684
C3,1.426,-2.773,-2.020
C4,0.431,-0.364,-0.788
C5,1.191,-0.058,1.952
Br6,4.842,0.458,2.245
C7,-0.056,2.181,3.225
O8,-2.676,1.709,3.281
C9,-3.996,3.703,4.457
H10,1.278,-3.357,-8.581
H11,4.063,-3.113,-6.487
H12,-1.514,-3.107,-4.957
H13,3.486,-2.784,-1.985
H14,0.786,-4.395,-0.905
H15,-1.634,-0.366,-0.823
H16,1.058,1.287,-1.855
H17,0.816,-1.772,3.026
H18,0.359,3.910,2.158
H19,0.680,2.415,5.144
H20,-5.985,3.196,4.472
H21,-3.751,5.471,3.416
H22,-3.346,3.981,6.399

C5 [C@@H]: H17, Br6, C7 clockwise seen from C4

## Cc1ccc(/C=C(/C2CC2)[C@@H]2CO2)cc1

atom,x (bohr),y (bohr),z (bohr)
C1,-4.024,4.382,7.557
C2,-3.101,2.734,5.437
C3,-4.636,0.858,4.403
C4,-3.785,-0.644,2.426
C5,-1.383,-0.293,1.387
C6,-0.541,-1.939,-0.691
C7,0.854,-1.267,-2.705
C8,1.720,-3.157,-4.593
C9,2.330,-5.821,-3.837
C10,4.433,-4.040,-4.531
C11,1.541,1.415,-3.160
C12,3.038,2.225,-5.342
O13,4.175,2.076,-2.902
C14,0.172,1.564,2.447
C15,-0.683,3.047,4.435
H16,-2.524,4.742,8.921
H17,-4.664,6.206,6.843
H18,-5.600,3.506,8.545
H19,-6.510,0.556,5.166
H20,-5.002,-2.102,1.663
H21,-1.140,-3.895,-0.564
H22,0.930,-2.919,-6.468
H23,2.139,-6.317,-1.869
H24,1.861,-7.307,-5.150
H25,5.593,-3.313,-3.019
H26,5.389,-4.321,-6.310
H27,0.289,2.799,-2.322
H28,2.791,4.125,-6.062
H29,3.705,0.829,-6.679
H30,2.074,1.812,1.743
H31,0.561,4.458,5.241

C6=C7 Z: C5 and C11 on the same side

## C#C[C@@H](O)/C=C\C(=O)CC

atom,x (bohr),y (bohr),z (bohr)
C1,-0.135,8.406,2.425
C2,0.353,6.309,1.687
C3,0.862,3.730,0.823
O4,3.509,3.341,0.798
C5,-0.463,1.836,2.517
C6,-0.800,-0.611,1.964
C7,0.066,-1.838,-0.397
O8,1.684,-0.904,-1.753
C9,-1.152,-4.333,-1.036
C10,-0.239,-5.448,-3.510
H11,-0.534,10.266,3.060
H12,0.110,3.528,-1.092
H13,3.718,1.805,-0.169
H14,-1.175,2.546,4.299
H15,-1.810,-1.800,3.287
H16,-0.783,-5.608,0.549
H17,-3.199,-4.045,-1.037
H18,-1.155,-7.253,-3.866
H19,1.795,-5.740,-3.472
H20,-0.651,-4.184,-5.077

C3 [C@@H]: H12, O4, C5 clockwise seen from C2
C5=C6 Z: C3 and C7 on the same side